Bond dissociation enthalpies of C=Cc1ccncc1C=C, computed (isolated molecules, 298.15 K, machine-learned potential, ±0.02 eV):

| bond | radicals formed | bond dissociation enthalpy (eV) |
| --- | --- | --- |
| C-H | C=[C]c1cnccc1C=C + hydrogen atom, [H] | 4.384 |
| C-H | C=[C]c1ccncc1C=C + hydrogen atom, [H] | 4.415 |
| C-H | C=Cc1[c]nccc1C=C + hydrogen atom, [H] | 4.618 |
| C-H | C=Cc1c[c]ncc1C=C + hydrogen atom, [H] | 4.671 |
| C-H | [CH]=Cc1cnccc1C=C + hydrogen atom, [H] | 4.830 |
| C-H | [CH]=Cc1ccncc1C=C + hydrogen atom, [H] | 4.855 |
| C-H | C=Cc1[c]cncc1C=C + hydrogen atom, [H] | 4.891 |
| C-C | vinyl radical, [CH]=C + C=Cc1[c]ccnc1 | 4.924 |
| C-C | C=Cc1[c]cncc1 + vinyl radical, [CH]=C | 4.963 |